Bond strengths, calculated (gas phase, 298.15 K, some bonds left out, from a machine-learned potential, ±0.5 kcal/mol)

**CN(C)CSCN(C)C**

{"bond": "C-S", "radicals_formed": "[CH2]N(C)C + CN(C)C[S]", "bond_dissociation_enthalpy_kcal_per_mol": 65.8}
{"bond": "C-N", "radicals_formed": "C[N]C + [CH2]SCN(C)C", "bond_dissociation_enthalpy_kcal_per_mol": 73.0}
{"bond": "C-N", "radicals_formed": "[CH3] + C[N]CSCN(C)C", "bond_dissociation_enthalpy_kcal_per_mol": 80.3}
{"bond": "C-H", "radicals_formed": "CN(C)[CH]SCN(C)C + [H]", "bond_dissociation_enthalpy_kcal_per_mol": 88.3}
{"bond": "C-H", "radicals_formed": "[CH2]N(C)CSCN(C)C + [H]", "bond_dissociation_enthalpy_kcal_per_mol": 92.5}

**CN(C=CP(C)C)CC(=O)O**

{"bond": "C-N", "radicals_formed": "C[N]C=CP(C)C + [CH2]C(=O)O", "bond_dissociation_enthalpy_kcal_per_mol": 64.1}
{"bond": "C-P", "radicals_formed": "C[P]C=CN(C)CC(=O)O + [CH3]", "bond_dissociation_enthalpy_kcal_per_mol": 69.5}
{"bond": "C-N", "radicals_formed": "[CH3] + CP(C)C=C[N]CC(=O)O", "bond_dissociation_enthalpy_kcal_per_mol": 70.1}
{"bond": "C-H", "radicals_formed": "CN([CH]C(=O)O)C=CP(C)C + [H]", "bond_dissociation_enthalpy_kcal_per_mol": 81.0}
{"bond": "C-C", "radicals_formed": "[CH2]N(C)C=CP(C)C + O=[C]O", "bond_dissociation_enthalpy_kcal_per_mol": 82.0}
{"bond": "C-P", "radicals_formed": "[CH]=CN(C)CC(=O)O + C[P]C", "bond_dissociation_enthalpy_kcal_per_mol": 88.0}
{"bond": "C-H", "radicals_formed": "[CH2]N(C=CP(C)C)CC(=O)O + [H]", "bond_dissociation_enthalpy_kcal_per_mol": 92.7}
{"bond": "C-N", "radicals_formed": "C[N]CC(=O)O + [CH]=CP(C)C", "bond_dissociation_enthalpy_kcal_per_mol": 96.0}
{"bond": "C-H", "radicals_formed": "[CH2]P(C)C=CN(C)CC(=O)O + [H]", "bond_dissociation_enthalpy_kcal_per_mol": 97.4}
{"bond": "C-H", "radicals_formed": "CN(C=[C]P(C)C)CC(=O)O + [H]", "bond_dissociation_enthalpy_kcal_per_mol": 102.1}
{"bond": "C-H", "radicals_formed": "CN([C]=CP(C)C)CC(=O)O + [H]", "bond_dissociation_enthalpy_kcal_per_mol": 105.8}
{"bond": "C-O", "radicals_formed": "CN(C=CP(C)C)C[C]=O + [OH]", "bond_dissociation_enthalpy_kcal_per_mol": 108.0}

**NCC(=O)CN**

{"bond": "C-C", "radicals_formed": "[CH2]N + NC[C]=O", "bond_dissociation_enthalpy_kcal_per_mol": 76.5}
{"bond": "C-H", "radicals_formed": "N[CH]C(=O)CN + [H]", "bond_dissociation_enthalpy_kcal_per_mol": 76.6}
{"bond": "C-N", "radicals_formed": "[NH2] + [CH2]C(=O)CN", "bond_dissociation_enthalpy_kcal_per_mol": 80.3}
{"bond": "N-H", "radicals_formed": "[NH]CC(=O)CN + [H]", "bond_dissociation_enthalpy_kcal_per_mol": 100.4}

**O=[N+]([O-])c1ccc(N=CC2CCCCC2)nc1**

{"bond": "C-H", "radicals_formed": "O=[N+]([O-])c1ccc(N=C[C]2CCCCC2)nc1 + [H]", "bond_dissociation_enthalpy_kcal_per_mol": 80.9}
{"bond": "C-N", "radicals_formed": "O=[N+]([O-])c1cc[c]nc1 + [N]=CC1CCCCC1", "bond_dissociation_enthalpy_kcal_per_mol": 91.1}
{"bond": "C-C", "radicals_formed": "[CH]=Nc1ccc([N+](=O)[O-])cn1 + [CH]1CCCCC1", "bond_dissociation_enthalpy_kcal_per_mol": 94.5}
{"bond": "C-H", "radicals_formed": "O=[N+]([O-])c1ccc(N=CC2C[CH]CCC2)nc1 + [H]", "bond_dissociation_enthalpy_kcal_per_mol": 99.0}
{"bond": "C-H", "radicals_formed": "O=[N+]([O-])c1ccc(N=CC2CC[CH]CC2)nc1 + [H]", "bond_dissociation_enthalpy_kcal_per_mol": 99.2}
{"bond": "C-H", "radicals_formed": "O=[N+]([O-])c1ccc(N=CC2[CH]CCCC2)nc1 + [H]", "bond_dissociation_enthalpy_kcal_per_mol": 99.6}
{"bond": "C-H", "radicals_formed": "O=[N+]([O-])c1ccc(N=[C]C2CCCCC2)nc1 + [H]", "bond_dissociation_enthalpy_kcal_per_mol": 99.7}
{"bond": "C-H", "radicals_formed": "O=[N+]([O-])c1[c]nc(N=CC2CCCCC2)cc1 + [H]", "bond_dissociation_enthalpy_kcal_per_mol": 109.1}
{"bond": "C-H", "radicals_formed": "O=[N+]([O-])c1c[c]c(N=CC2CCCCC2)nc1 + [H]", "bond_dissociation_enthalpy_kcal_per_mol": 115.1}
{"bond": "C-H", "radicals_formed": "O=[N+]([O-])c1[c]cc(N=CC2CCCCC2)nc1 + [H]", "bond_dissociation_enthalpy_kcal_per_mol": 115.4}

**C=CC=CC=C=O**

{"bond": "C-H", "radicals_formed": "C=CC=C[C]=C=O + [H]", "bond_dissociation_enthalpy_kcal_per_mol": 92.6}
{"bond": "C-H", "radicals_formed": "C=[C]C=CC=C=O + [H]", "bond_dissociation_enthalpy_kcal_per_mol": 97.8}
{"bond": "C-H", "radicals_formed": "C=C[C]=CC=C=O + [H]", "bond_dissociation_enthalpy_kcal_per_mol": 104.4}
{"bond": "C-H", "radicals_formed": "C=CC=[C]C=C=O + [H]", "bond_dissociation_enthalpy_kcal_per_mol": 106.9}
{"bond": "C-C", "radicals_formed": "[CH]=CC=C + [CH]=C=O", "bond_dissociation_enthalpy_kcal_per_mol": 108.6}
{"bond": "C-H", "radicals_formed": "[CH]=CC=CC=C=O + [H]", "bond_dissociation_enthalpy_kcal_per_mol": 111.9}
{"bond": "C-C", "radicals_formed": "[CH]=C + [CH]=CC=C=O", "bond_dissociation_enthalpy_kcal_per_mol": 117.7}

**CC(=O)NCC(=O)OC(=O)CC1CO1**

{"bond": "C-H", "radicals_formed": "CC(=O)N[CH]C(=O)OC(=O)CC1CO1 + [H]", "bond_dissociation_enthalpy_kcal_per_mol": 84.5}
{"bond": "C-C", "radicals_formed": "[CH2]NC(C)=O + O=[C]OC(=O)CC1CO1", "bond_dissociation_enthalpy_kcal_per_mol": 85.3}
{"bond": "C-C", "radicals_formed": "CC(=O)NCC(=O)O[C]=O + [CH2]C1CO1", "bond_dissociation_enthalpy_kcal_per_mol": 89.8}
{"bond": "C-C", "radicals_formed": "[CH3] + O=[C]NCC(=O)OC(=O)CC1CO1", "bond_dissociation_enthalpy_kcal_per_mol": 90.5}
{"bond": "C-N", "radicals_formed": "CC([NH])=O + [CH2]C(=O)OC(=O)CC1CO1", "bond_dissociation_enthalpy_kcal_per_mol": 92.6}
{"bond": "C-C", "radicals_formed": "[CH2]C(=O)OC(=O)CNC(C)=O + [CH]1CO1", "bond_dissociation_enthalpy_kcal_per_mol": 92.6}
{"bond": "C-H", "radicals_formed": "CC(=O)NCC(=O)OC(=O)[CH]C1CO1 + [H]", "bond_dissociation_enthalpy_kcal_per_mol": 93.2}
{"bond": "C-O", "radicals_formed": "CC(=O)NC[C]=O + [O]C(=O)CC1CO1", "bond_dissociation_enthalpy_kcal_per_mol": 93.3}
{"bond": "C-O", "radicals_formed": "CC(=O)NCC([O])=O + O=[C]CC1CO1", "bond_dissociation_enthalpy_kcal_per_mol": 93.5}
{"bond": "C-H", "radicals_formed": "[CH2]C(=O)NCC(=O)OC(=O)CC1CO1 + [H]", "bond_dissociation_enthalpy_kcal_per_mol": 98.5}
{"bond": "C-N", "radicals_formed": "C[C]=O + [NH]CC(=O)OC(=O)CC1CO1", "bond_dissociation_enthalpy_kcal_per_mol": 98.9}
{"bond": "C-H", "radicals_formed": "CC(=O)NCC(=O)OC(=O)CC1[CH]O1 + [H]", "bond_dissociation_enthalpy_kcal_per_mol": 104.2}
{"bond": "C-H", "radicals_formed": "CC(=O)NCC(=O)OC(=O)C[C]1CO1 + [H]", "bond_dissociation_enthalpy_kcal_per_mol": 104.6}
{"bond": "N-H", "radicals_formed": "CC(=O)[N]CC(=O)OC(=O)CC1CO1 + [H]", "bond_dissociation_enthalpy_kcal_per_mol": 110.8}